# Vibrations of C=CN1CCC(C(C)C)CC1, C10H19N (calculated, isolated molecules, harmonic)

Vibrational wavenumbers, cm⁻¹: 47, 61, 134, 159, 204, 214, 230, 255, 284, 318, 324, 393, 410, 430, 477, 492, 533, 603, 713, 782, 822, 823, 834, 883, 928, 955, 973, 977, 989, 998, 1010, 1045, 1083, 1107, 1118, 1162, 1170, 1190, 1200, 1216, 1248, 1272, 1306, 1311, 1331, 1336, 1356, 1370, 1383, 1386, 1392, 1406, 1409, 1421, 1432, 1467, 1479, 1492, 1494, 1500, 1505, 1510, 1512, 1525, 1680, 2936, 2938, 2974, 3004, 3027, 3028, 3031, 3031, 3079, 3089, 3093, 3096, 3097, 3103, 3124, 3125, 3160, 3176, 3264
Zero-point energy: 173.6 kcal/mol
Entropy at 298.15 K (vibrations below 60 cm^-1 counted as 60): 442.2 J/(mol K)
Rotational constants (GHz): 2.778, 0.552, 0.479